**Computed conformers (gas phase, atoms numbered as in the SMILES, hydrogens last, ±0.4 kJ/mol)**

O=C(N[C@H]1CC[C@H]2CCC[C@@H]2C1)c1c[nH]cn1

conformer: shape | relative energy (kJ/mol)
1: O1-C2-N3-C4 -2°; C2-N3-C4-C5 159°; O1-C2-C13-C14 0°; N3 on C4 axial; C8 on C7 equatorial; C10 on C11 equatorial | 0.0
2: O1-C2-N3-C4 1°; C2-N3-C4-C5 78°; O1-C2-C13-C14 1°; N3 on C4 axial; C8 on C7 equatorial; C10 on C11 equatorial | 0.2
3: O1-C2-N3-C4 2°; C2-N3-C4-C5 -57°; O1-C2-C13-C14 0°; N3 on C4 axial; C8 on C7 equatorial; C10 on C11 equatorial; hydrogen bond N3-H···N17 2.22 Å | 21.6
4: O1-C2-N3-C4 2°; C2-N3-C4-C5 82°; O1-C2-C13-C14 1° | 22.2

O=C(N[C@H]1CC[C@@H]2CCC[C@@H]2C1)c1c[nH]cn1

1: O1-C2-N3-C4 3°; C2-N3-C4-C5 83°; O1-C2-C13-C14 0°; N3 on C4 equatorial; C8 on C7 equatorial; C10 on C11 axial | 0.0
2: O1-C2-N3-C4 -3°; C2-N3-C4-C5 149°; O1-C2-C13-C14 -1°; N3 on C4 equatorial; C8 on C7 equatorial; C10 on C11 axial | 0.7
3: O1-C2-N3-C4 0°; C2-N3-C4-C5 -62°; O1-C2-C13-C14 0°; N3 on C4 equatorial; C8 on C7 equatorial; C10 on C11 axial | 7.1
4: O1-C2-N3-C4 0°; C2-N3-C4-C5 156°; O1-C2-C13-C14 0° | 15.0
5: O1-C2-N3-C4 -4°; C2-N3-C4-C5 152°; O1-C2-C13-C14 -2° | 19.1

O=C(/C=C\CF)C[SiH3]

1: O1-C2-C3-C4 -1°; C3-C4-C5-F6 -180°; O1-C2-C7-Si8 -96° | 0.0
2: O1-C2-C3-C4 0°; C3-C4-C5-F6 -180°; O1-C2-C7-Si8 0° | 4.1
3: O1-C2-C3-C4 -3°; C3-C4-C5-F6 -177°; O1-C2-C7-Si8 40° | 5.1

C=C/C=C/[C@H]1C[C@H]1c1cccs1

1: C1-C2-C3-C4 179°; C3-C4-C5-C6 146°; C6-C7-C8-C9 -30° | 0.0
2: C1-C2-C3-C4 -180°; C3-C4-C5-C6 148°; C6-C7-C8-C9 131° | 1.8
3: C1-C2-C3-C4 -180°; C3-C4-C5-C6 12°; C6-C7-C8-C9 -19° | 5.0
4: C1-C2-C3-C4 179°; C3-C4-C5-C6 15°; C6-C7-C8-C9 163° | 6.7

C=C/C=C/[C@H]1C[C@@H]1c1cccs1

1: C1-C2-C3-C4 180°; C3-C4-C5-C6 14°; C6-C7-C8-C9 20° | 0.0
2: C1-C2-C3-C4 180°; C3-C4-C5-C6 -92°; C6-C7-C8-C9 29° | 1.3
3: C1-C2-C3-C4 -180°; C3-C4-C5-C6 19°; C6-C7-C8-C9 -96° | 1.4
4: C1-C2-C3-C4 179°; C3-C4-C5-C6 -93°; C6-C7-C8-C9 -120° | 2.2
5: C1-C2-C3-C4 -35°; C3-C4-C5-C6 -9°; C6-C7-C8-C9 12° | 14.7

C=C[C@H](OC(=O)CC1CC1)C(C)(C)C

1: C1-C2-C3-O4 -128°; C2-C3-O4-C5 125°; C3-O4-C5-O6 -1°; O4-C5-C7-C8 -64°; C5-C7-C8-C9 -78° | 0.0
2: C1-C2-C3-O4 -127°; C2-C3-O4-C5 126°; C3-O4-C5-O6 -1°; O4-C5-C7-C8 -88°; C5-C7-C8-C9 154° | 0.0
3: C1-C2-C3-O4 -125°; C2-C3-O4-C5 115°; C3-O4-C5-O6 3°; O4-C5-C7-C8 -162°; C5-C7-C8-C9 157° | 1.6
4: C1-C2-C3-O4 -124°; C2-C3-O4-C5 116°; C3-O4-C5-O6 4°; O4-C5-C7-C8 96°; C5-C7-C8-C9 -152° | 2.3
5: C1-C2-C3-O4 5°; C2-C3-O4-C5 120°; C3-O4-C5-O6 0°; O4-C5-C7-C8 -13°; C5-C7-C8-C9 157° | 4.6